Computed bond dissociation enthalpy by substituent (isolated molecules, 298.15 K, ±0.6 kcal/mol)

| substituent | molecule | product | bond dissociation enthalpy (kcal/mol) |
| --- | --- | --- | --- |
| dihydroxyboryl | OB(O)C(c1ccccc1)c1ccncc1 | OB(O)C(c1[c]cccc1)c1ccncc1 + [H] | 111.2 |
| 2-oxopropyl | CC(=O)CC(c1ccccc1)c1ccncc1 | CC(=O)CC(c1[c]cccc1)c1ccncc1 + [H] | 111.5 |
| aminomethyl | NCC(c1ccccc1)c1ccncc1 | NCC(c1[c]cccc1)c1ccncc1 + [H] | 111.6 |
| propargyl | C#CCC(c1ccccc1)c1ccncc1 | C#CCC(c1[c]cccc1)c1ccncc1 + [H] | 111.7 |
| fluoromethyl | FCC(c1ccccc1)c1ccncc1 | FCC(c1[c]cccc1)c1ccncc1 + [H] | 112.2 |
| H | c1ccc(Cc2ccncc2)cc1 | [c]1ccccc1Cc1ccncc1 + [H] | 112.6 |

| substituent | molecule | product | bond dissociation enthalpy (kcal/mol) |
| --- | --- | --- | --- |
| formyl | N#CN1CCC(C=O)C1 | N#CN1[CH]C(C=O)CC1 + [H] | 91.9 |
| carbamoyl | N#CN1CCC(C(N)=O)C1 | N#CN1[CH]C(C(N)=O)CC1 + [H] | 91.9 |
| trifluoromethyl | N#CN1CCC(C(F)(F)F)C1 | N#CN1[CH]C(C(F)(F)F)CC1 + [H] | 92.5 |
| amino | N#CN1CCC(N)C1 | N#CN1[CH]C(N)CC1 + [H] | 92.8 |
| H | N#CN1CCCC1 | N#CN1[CH]CCC1 + [H] | 93.0 |
| isopropyl | CC(C)C1CCN(C#N)C1 | CC(C)C1[CH]N(C#N)CC1 + [H] | 93.0 |
| vinyl | C=CC1CCN(C#N)C1 | C=CC1[CH]N(C#N)CC1 + [H] | 93.0 |
| cyclopropyl | N#CN1CCC(C2CC2)C1 | N#CN1[CH]C(C2CC2)CC1 + [H] | 93.5 |

| substituent | molecule | product | bond dissociation enthalpy (kcal/mol) |
| --- | --- | --- | --- |
| carboxy | O=C(O)C(Nc1cccs1)C(=O)O | O=[C]O + O=C(O)[CH]Nc1cccs1 | 69.0 |
| cyano | N#CC(Nc1cccs1)C(=O)O | N#C[CH]Nc1cccs1 + O=[C]O | 69.5 |
| dihydroxyboryl | O=C(O)C(Nc1cccs1)B(O)O | O=[C]O + OB(O)[CH]Nc1cccs1 | 72.6 |
| carbamoyl | NC(=O)C(Nc1cccs1)C(=O)O | NC(=O)[CH]Nc1cccs1 + O=[C]O | 75.2 |
| methylthio | CSC(Nc1cccs1)C(=O)O | CS[CH]Nc1cccs1 + O=[C]O | 79.9 |
| H | O=C(O)CNc1cccs1 | O=[C]O + [CH2]Nc1cccs1 | 83.8 |